Enthalpies of isomers of C4H9NO4S (computed, isolated molecules, 298.15 K, from a machine-learned potential, ±0.2 kcal/mol)

isomer: relative enthalpy (kcal/mol)
CS[C@H](O)[C@@H](O)C[N+](=O)[O-]: 0.8
CS[C@H](O)[C@H](O)C[N+](=O)[O-]: 0.0